Calculated conformers (gas phase, atoms numbered as in the SMILES, hydrogens last, machine-learned potential, ±0.4 kJ/mol)

C1C[C@H]2CC[C@H]3CCSC[C@@H]3[C@H]2C1

| conformer | shape | relative energy (kJ/mol) |
| --- | --- | --- |
| 1 | C2 on C3 axial; C7 on C6 equatorial; C10 on C11 equatorial; C13 on C12 equatorial; C5 on C6 equatorial; C12 on C11 equatorial | 0.00 |
| 2 | differs in other angles | 11.08 |
| 3 | differs in other angles | 28.41 |

C1C[C@H]2CC[C@@H]3CCSC[C@H]3[C@@H]2C1

| conformer | shape | relative energy (kJ/mol) |
| --- | --- | --- |
| 1 | C2 on C3 equatorial; C7 on C6 equatorial; C10 on C11 equatorial; C13 on C12 equatorial; C5 on C6 equatorial; C12 on C11 equatorial | 0.00 |
| 2 | differs in other angles | 25.59 |
| 3 | differs in other angles | 29.53 |

O=C(CF)Nc1cccc(F)c1

| conformer | shape | relative energy (kJ/mol) |
| --- | --- | --- |
| 1 | O1-C2-C3-F4 -179°; O1-C2-N5-C6 0°; C2-N5-C6-C7 179° | 0.00 |
| 2 | O1-C2-C3-F4 0°; O1-C2-N5-C6 1°; C2-N5-C6-C7 179° | 24.27 |

C#Cc1nc2ccc(C(=O)OC)cc2[nH]1

| conformer | shape | relative energy (kJ/mol) |
| --- | --- | --- |
| 1 | C7-C8-C9-O10 -180°; C8-C9-O11-C12 180° | 0.00 |
| 2 | C7-C8-C9-O10 1°; C8-C9-O11-C12 180° | 0.97 |

C=C[C@H]1C(=O)N[C@H]1C#CC

| conformer | shape | relative energy (kJ/mol) |
| --- | --- | --- |
| 1 | C1-C2-C3-C4 126° | 0.00 |
| 2 | C1-C2-C3-C4 126° | 0.05 |

OB(O)/C=C/[C@H]1C[C@H]2OCO[C@@]2(O)[C@H]1C(F)F

| conformer | shape | relative energy (kJ/mol) |
| --- | --- | --- |
| 1 | H18-O1-B2-O3 -180°; O1-B2-O3-H19 0°; O1-B2-C4-C5 180°; C4-C5-C6-C7 -2°; O11-C12-O13-H28 68° | 0.00 |
| 2 | H18-O1-B2-O3 -175°; O1-B2-O3-H19 -178°; O1-B2-C4-C5 21°; C4-C5-C6-C7 137°; O11-C12-O13-H28 68° | 4.77 |
| 3 | H18-O1-B2-O3 0°; O1-B2-O3-H19 -1°; O1-B2-C4-C5 176°; C4-C5-C6-C7 126°; O11-C12-O13-H28 68° | 5.88 |
| 4 | H18-O1-B2-O3 -1°; O1-B2-O3-H19 176°; O1-B2-C4-C5 169°; C4-C5-C6-C7 117°; O11-C12-O13-H28 67° | 13.46 |
| 5 | H18-O1-B2-O3 -175°; O1-B2-O3-H19 -178°; O1-B2-C4-C5 20°; C4-C5-C6-C7 134°; O11-C12-O13-H28 -49° | 21.98 |